## Calculated reaction enthalpies from bond strengths (gas phase, 298.15 K, bond dissociation enthalpies in kcal/mol, ±0.5 kcal/mol)

CS(=O)(=O)CN=C=O + ClCl -> Cl + O=C=NCS(=O)(=O)CCl: ΔH -22.4 kcal/mol
  broken: H-C in CS(=O)(=O)CN=C=O 105.1, Cl-Cl in ClCl 57.8
  formed: H-Cl in Cl 103.0, C-Cl in O=C=NCS(=O)(=O)CCl 82.3